**Calculated conformers (gas phase, atoms numbered as in the SMILES, hydrogens last, ±0.1 kcal/mol)**

N#CCc1cccnc1OC(F)(F)F

conformer	shape	energy above the lowest (kcal/mol)
1	C2-C3-C4-C5 1°; N8-C9-O10-C11 0°; C9-O10-C11-F12 -62°	0.00
2	C2-C3-C4-C5 -103°; N8-C9-O10-C11 0°; C9-O10-C11-F12 -62°	1.66

O=C(O)[C@H](NCc1ccccc1)OC(F)(F)F

conformer	shape	energy above the lowest (kcal/mol)
1	O1-C2-O3-H18 0°; O1-C2-C4-N5 59°; C2-C4-N5-C6 179°; C4-N5-C6-C7 -65°; N5-C6-C7-C8 120°	0.00
2	O1-C2-O3-H18 0°; O1-C2-C4-N5 -115°; C2-C4-N5-C6 173°; C4-N5-C6-C7 -66°; N5-C6-C7-C8 -55°	0.44
3	O1-C2-O3-H18 0°; O1-C2-C4-N5 -116°; C2-C4-N5-C6 174°; C4-N5-C6-C7 -175°; N5-C6-C7-C8 57°	1.12
4	O1-C2-O3-H18 0°; O1-C2-C4-N5 62°; C2-C4-N5-C6 171°; C4-N5-C6-C7 69°; N5-C6-C7-C8 -109°	2.22
5	O1-C2-O3-H18 1°; O1-C2-C4-N5 -22°; C2-C4-N5-C6 154°; C4-N5-C6-C7 -57°; N5-C6-C7-C8 106°	2.33